**Deprotonation enthalpies, computed (gas phase, 298.15 K, machine-learned potential, ±2 kJ/mol)**

COCC(C=O)OC(F)(F)F

ion formed	atom	deprotonation enthalpy (kJ/mol)
COC[C-](C=O)OC(F)(F)F	C	1457.2

C=CC1CCCC1C(=O)O

ion formed	atom	deprotonation enthalpy (kJ/mol)
C=CC1CCCC1C(=O)[O-]	O	1435.7
C=CC1CCC[C-]1C(=O)O	C	1530.4

C#CCCSSCCCl

ion formed	atom	deprotonation enthalpy (kJ/mol)
[C-]#CCCSSCCCl	C	1549.6

OCC1CCCO1

ion formed	atom	deprotonation enthalpy (kJ/mol)
[O-]CC1CCCO1	O	1570.3

CCNC(=O)C(N)Br

ion formed	atom	deprotonation enthalpy (kJ/mol)
CC[N-]C(=O)C(N)Br	N	1457.5